Tautomers, calculated (gas phase, 298.15 K, ±0.04 eV):

| tautomer A | tautomer B | ΔH (A to B) (eV) | ΔG (A to B) (eV) |
| --- | --- | --- | --- |
| CC(OC(=O)C1CCNC(B(O)O)C1)c1ncsn1 | CC(OC(O)=C1CCNC(B(O)O)C1)c1ncsn1 | 1.283 | 1.251 |
| CC(OCNC(=O)NC1CN1)Oc1nc(CNN)no1 | CC(OCN=C(O)NC1CN1)Oc1nc(CNN)no1 | 0.864 | 0.847 |
| CC(OCNC(=O)NC1CN1)Oc1nc(CNN)no1 | CC(OCNC(O)=NC1CN1)Oc1nc(CNN)no1 | 0.818 | 0.749 |
| CC(Oc1ccccc1)Oc1n[nH]c([N+](=O)[O-])n1 | CC(Oc1ccccc1)Oc1nnc([N+](=O)[O-])[nH]1 | 0.171 | 0.169 |
| CC(Oc1ccccc1)Oc1n[nH]c([N+](=O)[O-])n1 | CC(Oc1ccccc1)Oc1nc([N+](=O)[O-])n[nH]1 | -0.069 | -0.073 |
| CC(Oc1ccccc1)Oc1n[nH]c([N+](=O)[O-])n1 | CC(OC1=NC(=[N+]([O-])O)N=N1)Oc1ccccc1 | 0.959 | 0.968 |
| CC(Oc1ccccc1)Oc1n[nH]c([N+](=O)[O-])n1 | CC(OC1=NC([N+](=O)[O-])N=N1)Oc1ccccc1 | 0.890 | 0.883 |
| CC(c1cc(CO)c(C#N)c([N+](=O)[O-])n1)C(N)O | CC(=C1C=C(CO)C(C#N)=C([N+](=O)[O-])N1)C(N)O | 0.825 | 0.802 |
| CC(c1cc2ccccc2cn1)C1CCC2CCCC2CC1 | CC(=C1C=c2ccccc2=CN1)C1CCC2CCCC2CC1 | 1.389 | 1.320 |
| CC(c1cc[nH]n1)C(Cn1cnc([N+](=O)[O-])n1)B(O)O | CC(c1ccn[nH]1)C(Cn1cnc([N+](=O)[O-])n1)B(O)O | 0.364 | 0.292 |
| CC(c1ccc2ccsc2c1)c1cn(CNc2nnns2)cn1 | CC(c1ccc2ccsc2c1)c1cn(CN=c2nn[nH]s2)cn1 | 0.626 | 0.656 |
| CC(c1ccc2ccsc2c1)c1cn(CNc2nnns2)cn1 | CC(c1ccc2ccsc2c1)c1cn(CN=c2[nH]nns2)cn1 | 0.266 | 0.273 |
| CC(c1cccc(OC(=O)c2ccc[nH]2)c1)c1nn[nH]n1 | CC(c1cccc(OC(=O)C2C=CC=N2)c1)c1nn[nH]n1 | 1.031 | 1.018 |
| CC(c1cccc(OC(=O)c2ccc[nH]2)c1)c1nn[nH]n1 | CC(c1cccc(OC(=O)c2ccc[nH]2)c1)c1nnn[nH]1 | -0.100 | -0.061 |
| CC(c1cccc(OC(=O)c2ccc[nH]2)c1)c1nn[nH]n1 | CC(c1cccc(OC(O)=C2C=CC=N2)c1)c1nnn[nH]1 | 1.160 | 1.186 |
| CC(c1cccc(OC(=O)c2ccc[nH]2)c1)c1nn[nH]n1 | CC(c1cccc(OC(O)=C2C=CC=N2)c1)c1nn[nH]n1 | 1.059 | 1.099 |
| CC(c1ccccc1)c1cn[nH]n1 | CC(c1ccccc1)c1cnn[nH]1 | 0.126 | 0.127 |
| CC(c1ccccc1)c1cn[nH]n1 | CC(c1ccccc1)c1c[nH]nn1 | 0.149 | 0.149 |
| CC(c1ccccc1N)N(C(=O)c1ncc[nH]1)C(F)F | CC(c1ccccc1N)N(C(O)=C1N=CC=N1)C(F)F | 0.799 | 0.800 |
| CC(c1ccccc1N)N(C(=O)c1ncc[nH]1)C(F)F | CC(c1ccccc1N)N(C(=O)C1N=CC=N1)C(F)F | 1.016 | 0.987 |
| CC(c1ccccn1)c1ccnc2oc3ncncc3c12 | CC(=C1CC=Nc2oc3ncncc3c21)c1ccccn1 | 1.190 | 1.147 |
| CC(c1ccccn1)c1ccnc2oc3ncncc3c12 | CC(=C1C=CNc2oc3ncncc3c21)c1ccccn1 | 0.952 | 0.916 |
| CC(c1ccccn1)c1ccnc2oc3ncncc3c12 | CC(=C1C=CN=C2Oc3ncncc3C21)c1ccccn1 | 1.525 | 1.498 |
| CC(c1ccccn1)c1ccnc2oc3ncncc3c12 | CC(=C1C=CC=CN1)c1ccnc2oc3ncncc3c12 | 0.765 | 0.747 |